Enthalpies of isomers (computed, isolated molecules, 298.15 K)

C18H18N2OS3 (±1.4 kJ/mol)

isomer                                            enthalpy above the lowest of these (kJ/mol)
C#C[C@@H](c1cc(C)cc(C#N)c1)[C@@H](CO)c1sncc1SCSC  6.1
C#C[C@@H](c1cc(C)cc(C#N)c1)[C@H](CO)c1sncc1SCSC   0.0

C11H13NS (±2 kJ/mol)

isomer                           enthalpy above the lowest of these (kJ/mol)
CS/C=C(/c1ccncc1)C1CC1           142.4
C=C[C@@H](S/C=C/C)c1ccncc1       131.2
Nc1ccc([C@@H]2C[C@H]2/C=C\S)cc1  112.1
C=CS[C@@H](C=C)c1ccc(N)cc1       110.4
C=CCS/C=C/c1ccc(N)cc1            94.1
C=CCC(=S)Cc1ccc(N)cc1            86.5
C=C(/C=C/SC)c1ccc(N)cc1          79.9
C=C(C)C(=S)Cc1ccc(N)cc1          67.5
S[C@@H]1CCC=C[C@H]1c1ccncc1      36.2
N#CC[C@@H]1CC[C@@H](c2cccs2)C1   22.9
Nc1ccc([C@@H]2CCC=C2S)cc1        13.3
N#C[C@H]1CC[C@H](c2cccs2)CC1     0.0

C17H30N4O2 (±1.4 kJ/mol)

isomer                                                     enthalpy above the lowest of these (kJ/mol)
O=C(N[C@@H]1NC[C@@H]2CCNC[C@H]2N1)[C@@]12CCCCC[C@H]1OCC2   13.1
O=C(N[C@@H]1NC[C@@H]2CCNC[C@@H]2N1)[C@]12CCCCC[C@@H]1OCC2  9.2
O=C(N[C@@H]1NC[C@@H]2CCNC[C@H]2N1)[C@]12CCCCC[C@@H]1OCC2   7.1
O=C(N[C@@H]1NC[C@@H]2CCNC[C@H]2N1)[C@@]12CCCCC[C@@H]1OCC2  0.0

C11H14O (±0.9 kJ/mol)

isomer                      enthalpy above the lowest of these (kJ/mol)
C=CO[C@@H](C#CC)/C=C\C1CC1  1.7
C=CO[C@@H](C#CC)/C=C/C1CC1  0.0

C15H13FO2 (±3 kJ/mol)

isomer                          enthalpy above the lowest of these (kJ/mol)
C=C(CO/C=C\c1ccco1)c1ccc(F)cc1  3.2
C=C(CO/C=C\c1ccc(F)cc1)c1ccco1  0.0

C5H8O4S (±1.9 kJ/mol)

isomer                        enthalpy above the lowest of these (kJ/mol)
O=C(OCS)OC[C@@H]1CO1          118.7
CS(=O)(=O)CC(C=O)C=O          99.2
C[S@@](=O)[C@H](C=O)CC(=O)O   52.9
C[S@@](=O)C[C@@H](C=O)C(=O)O  45.8
CSCOC(=O)OCC=O                43.3
CC(=O)COC(=O)OCS              0.0